## Bond dissociation enthalpies, calculated (gas phase, 298.15 K, ±1.8 kJ/mol)

### C#CC1CCO1

| bond | radicals formed | bond dissociation enthalpy (kJ/mol) |
| --- | --- | --- |
| C-H | [C]#CC1CCO1 + [H] | 557.1 |
| C-C | [C]#C + [CH]1CCO1 | 501.4 |
| C-H | C#CC1[CH]CO1 + [H] | 430.0 |
| C-H | C#CC1C[CH]O1 + [H] | 400.4 |
| C-H | C#C[C]1CCO1 + [H] | 350.1 |

### CC(C)OC(=O)CF

| bond | radicals formed | bond dissociation enthalpy (kJ/mol) |
| --- | --- | --- |
| C-F | [CH2]C(=O)OC(C)C + [F] | 437.3 |
| C-H | [CH2]C(C)OC(=O)CF + [H] | 430.7 |
| C-O | CC(C)[O] + O=[C]CF | 423.0 |
| C-H | C[C](C)OC(=O)CF + [H] | 416.4 |
| C-H | CC(C)OC(=O)[CH]F + [H] | 391.1 |
| C-O | C[CH]C + [O]C(=O)CF | 388.9 |
| C-C | CC(C)O[C]=O + [CH2]F | 377.8 |
| C-C | [CH3] + C[CH]OC(=O)CF | 377.3 |